Effects of one substituent (computed, isolated molecules, 298.15 K, machine-learned potential, ±0.02 eV)

Bond dissociation enthalpy:

substituent: molecule, product, bond dissociation enthalpy (eV)
tert-butyl: CC(=O)CNC(=O)C(N)C(C)(C)C, CC(=O)C[NH] + CC(C)(C)C(N)[C]=O, 4.221
ethyl: CCC(N)C(=O)NCC(C)=O, CCC(N)[C]=O + CC(=O)C[NH], 4.261
methyl: CC(=O)CNC(=O)C(C)N, CC(=O)C[NH] + CC(N)[C]=O, 4.267
methoxy: COC(N)C(=O)NCC(C)=O, COC(N)[C]=O + CC(=O)C[NH], 4.269
methylthio: CSC(N)C(=O)NCC(C)=O, CSC(N)[C]=O + CC(=O)C[NH], 4.269
isopropyl: CC(=O)CNC(=O)C(N)C(C)C, CC(=O)C[NH] + CC(C)C(N)[C]=O, 4.274
cyclobutyl: CC(=O)CNC(=O)C(N)C1CCC1, CC(=O)C[NH] + NC([C]=O)C1CCC1, 4.291
acetoxy: CC(=O)CNC(=O)C(N)OC(C)=O, CC(=O)C[NH] + CC(=O)OC(N)[C]=O, 4.295
cyclopropyl: CC(=O)CNC(=O)C(N)C1CC1, CC(=O)C[NH] + NC([C]=O)C1CC1, 4.308
methoxycarbonyl: COC(=O)C(N)C(=O)NCC(C)=O, COC(=O)C(N)[C]=O + CC(=O)C[NH], 4.332
ethynyl: C#CC(N)C(=O)NCC(C)=O, C#CC(N)[C]=O + CC(=O)C[NH], 4.334
aminomethyl: CC(=O)CNC(=O)C(N)CN, CC(=O)C[NH] + NCC(N)[C]=O, 4.339
mercapto: CC(=O)CNC(=O)C(N)S, CC(=O)C[NH] + NC(S)[C]=O, 4.343
dimethylamino: CC(=O)CNC(=O)C(N)N(C)C, CC(=O)C[NH] + CN(C)C(N)[C]=O, 4.370
chloro: CC(=O)CNC(=O)C(N)Cl, CC(=O)C[NH] + NC(Cl)[C]=O, 4.373
hydroxymethyl: CC(=O)CNC(=O)C(N)CO, CC(=O)C[NH] + NC([C]=O)CO, 4.379
bromo: CC(=O)CNC(=O)C(N)Br, CC(=O)C[NH] + NC(Br)[C]=O, 4.387
nitro: CC(=O)CNC(=O)C(N)[N+](=O)[O-], CC(=O)C[NH] + NC([C]=O)[N+](=O)[O-], 4.410
formyl: CC(=O)CNC(=O)C(N)C=O, CC(=O)C[NH] + NC([C]=O)C=O, 4.426
carbamoyl: CC(=O)CNC(=O)C(N)C(N)=O, CC(=O)C[NH] + NC(=O)C(N)[C]=O, 4.544

Deprotonation enthalpy:

substituent: molecule, product, deprotonation enthalpy (eV)
nitro: CC(C)CCC(C)[N+](=O)[O-], C[C-](CCC(C)C)[N+](=O)[O-], 15.383
formyl: CC(C)CCC(C)C=O, C[C-](C=O)CCC(C)C, 15.741
carboxy: CC(C)CCC(C)C(=O)O, C[C-](CCC(C)C)C(=O)O, 15.917
acetyl: CC(=O)C(C)CCC(C)C, CC(=O)[C-](C)CCC(C)C, 15.927
methylsulfonyl: CC(C)CCC(C)S(C)(=O)=O, C[C-](CCC(C)C)S(C)(=O)=O, 16.018
methoxycarbonyl: COC(=O)C(C)CCC(C)C, COC(=O)[C-](C)CCC(C)C, 16.055
carbamoyl: CC(C)CCC(C)C(N)=O, C[C-](CCC(C)C)C(N)=O, 16.223
cyano: CC(C)CCC(C)C#N, C[C-](C#N)CCC(C)C, 16.251